Geometry (computed, isolated molecules, Å, at the energy minimum):

26
C9H16O
C 2.370 1.841 -1.495
O -0.427 2.173 -0.619
C -0.533 -0.243 -0.365
H 2.089 1.593 -2.519
H -1.856 -2.338 0.946
C -2.484 -1.554 0.520
H 0.793 -1.174 1.074
C -1.429 0.202 1.969
C -1.764 -0.211 0.540
H 2.099 2.878 -1.312
H 0.427 -2.217 -0.296
C 0.146 1.114 -0.513
H -0.811 -0.546 2.466
H -0.906 1.158 1.996
C 0.618 -1.187 -0.004
H 2.778 -0.952 -0.354
H -0.867 -0.496 -1.380
H 3.451 1.740 -1.406
H -2.343 0.309 2.552
C 1.657 0.928 -0.517
H -2.426 0.550 0.121
H -2.746 -1.848 -0.497
H 1.970 1.171 0.507
C 1.825 -0.577 -0.725
H 1.772 -0.803 -1.793
H -3.402 -1.510 1.106
SMILES: CC(C)[C@@H]1CC[C@@H](C)C1=O

20
C7H12O
H 2.181 2.514 0.317
H -0.298 1.283 1.597
H -0.776 2.334 0.266
H -1.794 0.431 -0.930
C -0.664 -1.049 0.152
H -0.582 -1.362 1.200
C 2.132 1.428 0.377
H -2.157 -2.533 -0.332
H 0.750 1.217 -1.253
C 0.829 0.912 -0.202
C -1.467 0.251 0.098
H -1.272 -1.910 -1.727
C -0.457 1.324 0.515
O 1.651 -1.353 -0.524
C 0.744 -0.610 -0.234
H 2.979 1.009 -0.163
H 2.224 1.140 1.424
C -1.178 -2.206 -0.681
H -0.490 -3.047 -0.630
H -2.355 0.227 0.728
SMILES: C[C@@H]1CC[C@@H](C)C1=O

20
C7H12O
H -2.222 0.902 0.253
H -0.402 1.562 1.740
H -1.688 0.686 -2.654
H 0.035 0.547 -3.036
H -0.805 -0.050 2.320
H 1.233 -1.664 2.339
O 1.953 0.140 -1.186
H -0.330 1.862 -0.937
C -0.382 0.766 -0.935
C 1.199 -1.453 1.272
H 2.136 -1.769 0.819
C -1.296 0.331 0.210
C -0.738 0.270 -2.322
C -0.428 0.507 1.463
H -0.823 -0.817 -2.325
C 0.994 0.307 -0.470
H -1.564 -0.720 0.079
H 0.394 -2.048 0.836
H 1.769 0.604 1.505
C 0.967 0.038 1.032
SMILES: C[C@@H]1CC[C@H](C)C1=O

19
C6H11NO
N -1.661 -1.100 1.691
H 2.032 0.663 0.598
H -1.665 -2.113 1.641
H -1.916 1.515 0.445
H -0.916 1.126 -1.756
H 0.867 -0.419 -2.015
C 2.122 0.247 -0.406
H 2.710 -0.666 -0.343
C 0.058 -1.122 -0.161
O 0.498 -2.222 0.074
C -0.220 1.146 -0.917
C -0.997 0.937 0.389
H -0.378 1.211 1.249
H -2.021 -0.795 -0.328
C -1.245 -0.566 0.413
H 0.304 2.100 -0.947
H -0.969 -0.863 2.393
H 2.654 0.969 -1.024
C 0.745 -0.048 -0.997
SMILES: C[C@@H]1CC[C@H](N)C1=O

23
C7H12O3S
S 1.894 -0.183 -0.505
C 0.259 -0.908 -0.626
H 0.838 -2.132 1.094
H 3.099 1.084 -2.000
H -1.346 -1.152 2.338
C -0.795 0.206 -0.668
H -2.453 2.147 0.351
C -1.921 1.589 1.119
C -1.585 0.193 0.628
H 2.161 -0.182 -2.840
C -0.053 -1.691 0.654
H -2.544 1.542 2.010
O 1.838 0.839 0.503
H -1.007 2.128 1.364
O -0.958 0.958 -1.597
H 1.334 1.297 -2.247
H -0.736 -2.502 0.401
C 2.136 0.586 -2.072
C -0.746 -0.671 1.570
H 0.255 -1.501 -1.540
H -2.509 -0.345 0.382
O 2.836 -1.255 -0.376
H 0.003 -0.048 2.057
SMILES: C[C@@H]1CC[C@H](S(C)(=O)=O)C1=O